Enthalpies of isomers (computed, isolated molecules, 298.15 K)

C4H5NO4 (±1.7 kJ/mol):

isomer	enthalpy above the lowest of these (kJ/mol)
O=C(O)[C@H]1C(=O)N[C@H]1O	0.0
O=C1N[C@H](C(=O)O)[C@@H]1O	35.7
N#C[C@](O)(CO)C(=O)O	46.4
O=CN(C(=O)O)[C@H]1CO1	75.4
O=C(O)C/C=C/[N+](=O)[O-]	294.7
O=C(/C=C/[N+](=O)[O-])CO	383.7
O=C(C[C@H]1CO1)[N+](=O)[O-]	440.2
O=[N+]([O-])[C@H]1C=CCOO1	624.0

C7H15NO (±0.8 kJ/mol):

isomer	enthalpy above the lowest of these (kJ/mol)
NC[C@H]1CCC[C@@H]1CO	0.0
NC[C@H]1CCC[C@H]1CO	18.6

C15H28N4OS (±1.3 kJ/mol):

isomer	enthalpy above the lowest of these (kJ/mol)
CN[C@]1(NC(C)=O)C[C@H](C[C@@H]2CCCS2)[C@H]2NCNC[C@@H]21	0.0
CN[C@]1(NC(C)=O)C[C@H](C[C@@H]2CCCS2)[C@H]2NCNC[C@H]21	0.9
CN[C@]1(NC(C)=O)C[C@H](C[C@@H]2CCCS2)[C@@H]2NCNC[C@@H]21	13.4
CN[C@]1(NC(C)=O)C[C@H](C[C@@H]2CCCS2)[C@@H]2NCNC[C@H]21	16.0

C14H29N2O4PS2 (±1.4 kJ/mol):

isomer	enthalpy above the lowest of these (kJ/mol)
CP(C)[C@H]1CS[C@H](S(N)(=O)=O)CN([C@@H](O)[C@H]2CCCCCO2)C1	0.0
CP(C)[C@H]1CS[C@H](S(N)(=O)=O)CN([C@@H](O)[C@@H]2CCCCCO2)C1	4.8
CP(C)[C@H]1CS[C@H](S(N)(=O)=O)CN([C@H](O)[C@H]2CCCCCO2)C1	7.4
CP(C)[C@H]1CS[C@H](S(N)(=O)=O)CN([C@H](O)[C@@H]2CCCCCO2)C1	11.7

C7H10O4 (±0.9 kJ/mol):

isomer	enthalpy above the lowest of these (kJ/mol)
C#CC[C@H](O)[C@@H](O)CC(=O)O	0.0
C#CC[C@H](O)[C@H](O)CC(=O)O	7.0

C8H17NO2 (±0.9 kJ/mol):

isomer	enthalpy above the lowest of these (kJ/mol)
COO[C@H]1CCC[C@@H](CN)C1	0.0
COO[C@H]1CCC[C@H](CN)C1	7.1

C8H11NO (±0.8 kJ/mol):

isomer	enthalpy above the lowest of these (kJ/mol)
NC(=O)/C=C/C=C/C1CC1	0.0
NC(=O)/C=C\C=C/C1CC1	14.2

C8H13NO2 (±0.9 kJ/mol):

isomer	enthalpy above the lowest of these (kJ/mol)
C=C(C)/C(COC(C)=O)=N/C	0.0
C=C(C)/C(COC(C)=O)=N\C	1.3